Reaction enthalpies from bond strengths, calculated (gas phase, 298.15 K, bond dissociation enthalpies in kJ/mol, ±1.9 kJ/mol)

NC=CC=CCN + hydrogen sulfide (S) -> NS + C=CC=CCN; broken N-C in NC=CC=CCN 431.0, S-H in hydrogen sulfide (S) 380.5; formed N-S in NS 278.6, C-H in C=CC=CCN 467.5; ΔH 811.5 - 746.1 = 65.4 kJ/mol